Effects of one substituent (calculated, gas phase, 298.15 K, from a machine-learned potential, ±2 kJ/mol):

Bond dissociation enthalpy

| substituent | molecule | product | bond dissociation enthalpy (kJ/mol) |
| --- | --- | --- | --- |
| carboxy | O=C(O)C1CN(C(=O)O)CCO1 | O=C(O)C1[CH]N(C(=O)O)CCO1 + [H] | 397 |
| trifluoromethyl | O=C(O)C1CN(C(F)(F)F)CCO1 | O=C(O)C1[CH]N(C(F)(F)F)CCO1 + [H] | 404 |
| cyano | N#CN1CCOC(C(=O)O)C1 | N#CN1[CH]C(C(=O)O)OCC1 + [H] | 407 |
| ethyl | CCN1CCOC(C(=O)O)C1 | CCN1[CH]C(C(=O)O)OCC1 + [H] | 390 |
| aminomethyl | NCN1CCOC(C(=O)O)C1 | NCN1[CH]C(C(=O)O)OCC1 + [H] | 389 |

Proton affinity

| substituent | molecule | product | proton affinity (kJ/mol) |
| --- | --- | --- | --- |
| benzyl | N#CCOCCc1ccccc1 | N#CC[OH+]CCc1ccccc1 | 789 |
| methyl | CCOCC#N | CC[OH+]CC#N | 748 |
| chloro | N#CCOCCl | N#CC[OH+]CCl | 688 |
| isopropyl | CC(C)COCC#N | CC(C)C[OH+]CC#N | 760 |
| H | COCC#N | C[OH+]CC#N | 727 |

| substituent | molecule | product | proton affinity (kJ/mol) |
| --- | --- | --- | --- |
| trimethylsilyl | C[Si](C)(C)c1cc(CCl)on1 | C[Si](C)(C)c1cc(CCl)o[nH+]1 | 899 |
| 4-pyridyl | ClCc1cc(-c2ccncc2)no1 | ClCc1cc(-c2ccncc2)[nH+]o1 | 858 |
| 2-hydroxyethyl | OCCc1cc(CCl)on1 | OCCc1cc(CCl)o[nH+]1 | 899 |
| chloromethyl | ClCc1cc(CCl)on1 | ClCc1cc(CCl)o[nH+]1 | 854 |
| nitro | O=[N+]([O-])c1cc(CCl)on1 | O=[N+]([O-])c1cc(CCl)o[nH+]1 | 789 |